**Reaction energies (computed, isolated molecules, 298.15 K, from a machine-learned potential, ±3 kJ/mol)**

{"reaction": "CC(=O)Oc1ccc(Cl)nn1 + chlorine (ClCl) = CC(=O)Oc1cc(Cl)c(Cl)nn1 + hydrogen chloride (Cl)", "delta_h_kj_per_mol": -109, "gibbs_energy_of_reaction_kj_per_mol": -107, "log10_k": 18.7}
{"reaction": "CC(=O)Oc1ccc(Cl)nn1 + methane (C) = ethane (CC) + O=COc1ccc(Cl)nn1", "delta_h_kj_per_mol": 46, "gibbs_energy_of_reaction_kj_per_mol": 45, "log10_k": -7.9}
{"reaction": "CC(=O)Oc1ccc(N(C)C)nn1 + chlorine (ClCl) = CN(C)c1ccc(OC(=O)CCl)nn1 + hydrogen chloride (Cl)", "delta_h_kj_per_mol": -95, "gibbs_energy_of_reaction_kj_per_mol": -91, "log10_k": 16.0}
{"reaction": "CC(=O)Oc1ccc(N(C)C)nn1 + nitric acid (O[N+](=O)[O-]) = CC(=O)Oc1cc([N+](=O)[O-])c(N(C)C)nn1 + water (O)", "delta_h_kj_per_mol": -90, "gibbs_energy_of_reaction_kj_per_mol": -82, "log10_k": 14.4}
{"reaction": "CC(=O)Oc1ccc(O)nn1 + chlorine (ClCl) = CC(=O)Oc1cc(Cl)c(O)nn1 + hydrogen chloride (Cl)", "delta_h_kj_per_mol": -110, "gibbs_energy_of_reaction_kj_per_mol": -108, "log10_k": 18.8}
{"reaction": "CC(=O)Oc1ccc(O)nn1 + nitric acid (O[N+](=O)[O-]) = CC(=O)Oc1nnc(O)cc1[N+](=O)[O-] + water (O)", "delta_h_kj_per_mol": -93, "gibbs_energy_of_reaction_kj_per_mol": -85, "log10_k": 14.8}
{"reaction": "CC(=O)Oc1ccc(OC(C)=O)nn1 + nitric acid (O[N+](=O)[O-]) = CC(=O)Oc1cc([N+](=O)[O-])c(OC(C)=O)nn1 + water (O)", "delta_h_kj_per_mol": -93, "gibbs_energy_of_reaction_kj_per_mol": -86, "log10_k": 15.1}
{"reaction": "CC(=O)Oc1ccc(OC(C)=O)nn1 + chlorine (ClCl) = CC(=O)Oc1ccc(OC(=O)CCl)nn1 + hydrogen chloride (Cl)", "delta_h_kj_per_mol": -93, "gibbs_energy_of_reaction_kj_per_mol": -91, "log10_k": 15.9}
{"reaction": "CC(=O)Oc1ccc(S)nn1 + chlorine (ClCl) = CC(=O)Oc1cc(Cl)c(S)nn1 + hydrogen chloride (Cl)", "delta_h_kj_per_mol": -116, "gibbs_energy_of_reaction_kj_per_mol": -113, "log10_k": 19.8}
{"reaction": "CC(=O)Oc1ccc(S)nn1 + chlorine (ClCl) = O=C(CCl)Oc1ccc(S)nn1 + hydrogen chloride (Cl)", "delta_h_kj_per_mol": -93, "gibbs_energy_of_reaction_kj_per_mol": -90, "log10_k": 15.7}
{"reaction": "CC(=O)Oc1ccc([N+](=O)[O-])nn1 + 3 hydrogen ([H][H]) = CC(=O)Oc1ccc(N)nn1 + 2 water (O)", "delta_h_kj_per_mol": -503, "gibbs_energy_of_reaction_kj_per_mol": -490, "log10_k": 85.8}
{"reaction": "CC(=O)Oc1ccc([N+](=O)[O-])nn1 + chlorine (ClCl) = O=C(CCl)Oc1ccc([N+](=O)[O-])nn1 + hydrogen chloride (Cl)", "delta_h_kj_per_mol": -90, "gibbs_energy_of_reaction_kj_per_mol": -86, "log10_k": 15.0}
{"reaction": "CC(=O)c1ccc(Br)nn1 + methanol (CO) = COC(C)(O)c1ccc(Br)nn1", "delta_h_kj_per_mol": -39, "gibbs_energy_of_reaction_kj_per_mol": 18, "log10_k": -3.2}
{"reaction": "CC(=O)c1ccc(Br)nn1 + methylamine (CN) = CN=C(C)c1ccc(Br)nn1 + water (O)", "delta_h_kj_per_mol": -10, "gibbs_energy_of_reaction_kj_per_mol": -6, "log10_k": 1.1}
{"reaction": "CC(=O)c1ccc(C(=O)O)nn1 + hydrogen ([H][H]) = CC(O)c1ccc(C(=O)O)nn1", "delta_h_kj_per_mol": -62, "gibbs_energy_of_reaction_kj_per_mol": -24, "log10_k": 4.2}
{"reaction": "CC(=O)c1ccc(C(=O)O)nn1 + hydrogen cyanide (C#N) = CC(O)(C#N)c1ccc(C(=O)O)nn1", "delta_h_kj_per_mol": -35, "gibbs_energy_of_reaction_kj_per_mol": 14, "log10_k": -2.4}
{"reaction": "CC(=O)c1ccc(C(C)(C)C)nn1 + chlorine (ClCl) = CC(C)(C)c1ccc(C(=O)CCl)nn1 + hydrogen chloride (Cl)", "delta_h_kj_per_mol": -101, "gibbs_energy_of_reaction_kj_per_mol": -98, "log10_k": 17.1}
{"reaction": "CC(=O)c1ccc(C(C)(C)C)nn1 + nitric acid (O[N+](=O)[O-]) = CC(=O)c1cc([N+](=O)[O-])c(C(C)(C)C)nn1 + water (O)", "delta_h_kj_per_mol": -83, "gibbs_energy_of_reaction_kj_per_mol": -77, "log10_k": 13.4}
{"reaction": "CC(=O)c1ccc(C(C)=O)nn1 + methanol (CO) = COC(C)(O)c1ccc(C(C)=O)nn1", "delta_h_kj_per_mol": -40, "gibbs_energy_of_reaction_kj_per_mol": 15, "log10_k": -2.6}
{"reaction": "CC(=O)c1ccc(C(C)=O)nn1 + chlorine (ClCl) = CC(=O)c1cc(Cl)c(C(C)=O)nn1 + hydrogen chloride (Cl)", "delta_h_kj_per_mol": -96, "gibbs_energy_of_reaction_kj_per_mol": -96, "log10_k": 16.7}
{"reaction": "CC(=O)c1ccc(CN)nn1 + nitric acid (O[N+](=O)[O-]) = CC(=O)c1cc([N+](=O)[O-])c(CN)nn1 + water (O)", "delta_h_kj_per_mol": -98, "gibbs_energy_of_reaction_kj_per_mol": -90, "log10_k": 15.8}
{"reaction": "CC(=O)c1ccc(CN)nn1 + water (O) = CC(O)(O)c1ccc(CN)nn1", "delta_h_kj_per_mol": -20, "gibbs_energy_of_reaction_kj_per_mol": 30, "log10_k": -5.3}
{"reaction": "CC(=O)c1ccc(CO)nn1 + methane (C) = ethane (CC) + O=Cc1ccc(CO)nn1", "delta_h_kj_per_mol": 44, "gibbs_energy_of_reaction_kj_per_mol": 41, "log10_k": -7.2}
{"reaction": "CC(=O)c1ccc(CO)nn1 + nitric acid (O[N+](=O)[O-]) = CC(=O)c1nnc(CO)cc1[N+](=O)[O-] + water (O)", "delta_h_kj_per_mol": -78, "gibbs_energy_of_reaction_kj_per_mol": -73, "log10_k": 12.7}